# Enthalpies of isomers, computed (isolated molecules, 298.15 K)

## C11H18O2S (±0.6 kcal/mol)

| isomer | relative enthalpy (kcal/mol) |
| --- | --- |
| CS(=O)(=O)[C@H]1CCC=C[C@@H]1C1CCC1 | 42.8 |
| CC(C)(C)[C@@H]1C=C[C@@H](S(C)(=O)=O)C=C1 | 31.4 |
| CC(=O)[C@]12CC[C@H]1OC[C@H](S)C[C@@H]2C | 33.4 |
| O=C(OC1CCCC1)[C@H]1CCCSC1 | 0.0 |
| COC(CC(C)C)(OC)c1cccs1 | 31.5 |

## C14H19F (±0.2 kcal/mol)

| isomer | relative enthalpy (kcal/mol) |
| --- | --- |
| CC(C)[C@H]1CC[C@H](c2ccc(F)cc2)C1 | 0.0 |
| CC(C)[C@H]1CC[C@@H](c2ccc(F)cc2)C1 | 0.2 |

## C17H21N5O (±0.3 kcal/mol)

| isomer | relative enthalpy (kcal/mol) |
| --- | --- |
| C(=C/c1cc2ccc3c(c2cn1)CNCN3)/OC1CNCNC1 | 2.1 |
| C(=C\c1cc2ccc3c(c2cn1)CNCN3)/OC1CNCNC1 | 0.0 |